# Conformers (computed, gas phase, atoms numbered as in the SMILES, hydrogens last, from a machine-learned potential, ±0.4 kJ/mol)

## CC(C)(C)CCc1cccc(C(F)(F)F)c1

| conformer | shape | energy above the lowest (kJ/mol) |
| --- | --- | --- |
| 1 | C1-C2-C5-C6 61°; C2-C5-C6-C7 -180°; C5-C6-C7-C8 90°; C10-C11-C12-F13 91° | 0.00 |
| 2 | C1-C2-C5-C6 179°; C2-C5-C6-C7 178°; C5-C6-C7-C8 88°; C10-C11-C12-F13 -108° | 0.02 |
| 3 | C1-C2-C5-C6 -61°; C2-C5-C6-C7 180°; C5-C6-C7-C8 89°; C10-C11-C12-F13 151° | 0.05 |
| 4 | C1-C2-C5-C6 -61°; C2-C5-C6-C7 -179°; C5-C6-C7-C8 -94°; C10-C11-C12-F13 176° | 0.21 |
| 5 | C1-C2-C5-C6 171°; C2-C5-C6-C7 70°; C5-C6-C7-C8 -123°; C10-C11-C12-F13 29° | 5.31 |

## CC(C)(C)CCc1cccc(CO)c1

| conformer | shape | energy above the lowest (kJ/mol) |
| --- | --- | --- |
| 1 | C1-C2-C5-C6 -60°; C2-C5-C6-C7 -180°; C5-C6-C7-C8 -94°; C10-C11-C12-O13 -48°; C11-C12-O13-H33 -54° | 0.00 |
| 2 | C1-C2-C5-C6 -61°; C2-C5-C6-C7 -179°; C5-C6-C7-C8 87°; C10-C11-C12-O13 46°; C11-C12-O13-H33 53° | 0.02 |
| 3 | C1-C2-C5-C6 -62°; C2-C5-C6-C7 179°; C5-C6-C7-C8 -90°; C10-C11-C12-O13 48°; C11-C12-O13-H33 54° | 0.04 |
| 4 | C1-C2-C5-C6 180°; C2-C5-C6-C7 179°; C5-C6-C7-C8 -89°; C10-C11-C12-O13 21°; C11-C12-O13-H33 -175° | 4.51 |
| 5 | C1-C2-C5-C6 -168°; C2-C5-C6-C7 -67°; C5-C6-C7-C8 120°; C10-C11-C12-O13 134°; C11-C12-O13-H33 -55° | 4.77 |

## CC(C)(C)c1cccc(CCBr)c1

| conformer | shape | energy above the lowest (kJ/mol) |
| --- | --- | --- |
| 1 | C1-C2-C5-C6 -1°; C8-C9-C10-C11 -90°; C9-C10-C11-Br12 180° | 0.00 |
| 2 | C1-C2-C5-C6 179°; C8-C9-C10-C11 -90°; C9-C10-C11-Br12 179° | 0.08 |
| 3 | C1-C2-C5-C6 -2°; C8-C9-C10-C11 -80°; C9-C10-C11-Br12 -67° | 1.26 |
| 4 | C1-C2-C5-C6 -1°; C8-C9-C10-C11 -101°; C9-C10-C11-Br12 67° | 2.75 |